# Geometry, computed (gas phase, Å, at the energy minimum)

22
C10H10N2
H -1.081 0.392 -1.333
H 1.724 -1.825 -0.214
C -3.546 -0.047 2.515
H 3.041 2.280 -1.303
H -1.457 -1.546 3.200
H 1.983 2.671 -2.680
H 0.778 -1.518 -1.678
C -2.391 -0.318 1.710
N -4.476 0.172 3.169
N 1.905 0.671 -2.125
H -3.083 0.855 0.049
C -2.288 0.230 0.428
C -0.141 -0.847 0.144
H 3.460 1.767 -2.956
C 1.829 0.165 -0.966
C 2.641 1.915 -2.255
C -0.254 -1.385 1.424
C 1.073 -1.105 -0.714
C -1.168 -0.034 -0.342
C -1.371 -1.126 2.208
H 2.287 0.648 -0.093
H 0.535 -2.015 1.811

Structure: C/N=C/Cc1ccc(C#N)cc1

24
C10H10F3N
H 1.341 2.331 -0.243
H -1.509 2.017 0.877
N 0.743 2.735 1.694
H -1.133 2.393 -0.810
H 2.777 3.118 1.176
C -0.924 -1.455 -1.848
H -0.117 -2.621 1.230
C -0.357 -1.912 0.451
C -0.610 -2.359 -0.843
H -1.238 0.607 -2.337
C -0.425 -0.557 0.734
F -0.850 -4.588 -0.128
H 2.032 4.219 2.359
C 0.539 2.344 0.506
C -0.482 -3.818 -1.159
F 0.784 -4.151 -1.454
C -0.802 1.836 0.068
C -0.743 0.366 -0.265
H -1.124 -1.809 -2.849
F -1.229 -4.174 -2.209
C 2.083 3.186 2.020
H 2.464 2.590 2.847
C -0.988 -0.097 -1.555
H -0.230 -0.203 1.738

Structure: C/N=C/Cc1ccc(C(F)(F)F)cc1